Tautomers, computed (gas phase, 298.15 K, machine-learned potential, ±0.02 eV)

tautomer A	tautomer B	ΔH (A to B) (eV)	ΔG (A to B) (eV)	B at equilibrium (%)
CN(C)c1cccc2c1CC(=O)C=C2	CN(C)c1cccc2ccc(O)cc12	-0.398	-0.367	>99
CCNC=CC(N)=O	CCN=CCC(N)=O	0.159	0.153	<1
CCN=CC=C(N)O	CCN=CCC(N)=O	-0.295	-0.331	>99
CCNC=CC(=N)O	CCN=CCC(N)=O	-0.487	-0.492	>99
CCN=CCC(=N)O	CCN=CCC(N)=O	-0.512	-0.527	>99
CN=C(O)OCS(C)(=O)=O	CNC(=O)OCS(C)(=O)=O	-0.862	-0.873	>99
CC(=O)Oc1ccnc(C(=N)O)c1	CC(=O)Oc1ccnc(C(N)=O)c1	-0.505	-0.529	>99
C=C(O)Oc1ccnc(C(N)=O)c1	CC(=O)Oc1ccnc(C(N)=O)c1	-1.089	-1.105	>99
C=C(O)Oc1ccnc(C(=N)O)c1	CC(=O)Oc1ccnc(C(N)=O)c1	-1.565	-1.614	>99